Calculated isomers (gas phase, 298.15 K)

C17H16N2S2 (±0.3 kcal/mol):

isomer: enthalpy above the lowest of these (kcal/mol)
C(#C[C@]12CCN[C@@]13SC[C@@H]3CC2)c1cccc2ncsc12: 76.6
C(#C[C@]12CCN[C@]13SC[C@H]3CC2)c1cccc2ncsc12: 20.1
C(#C[C@]12CCN[C@@]13SC[C@H]3CC2)c1cccc2ncsc12: 11.9
C(#C[C@]12CCN[C@]13SC[C@@H]3CC2)c1cccc2ncsc12: 0.0

C6H8N2O3 (±0.5 kcal/mol):

CC(=O)CC[C@H](C#N)[N+](=O)[O-]: 89.7
CO/C=N/OC(=O)CCC#N: 66.0
COCOC(=O)c1cnc[nH]1: 24.3
CC(=O)N[C@H](C#N)CC(=O)O: 2.0
N#CCCNC(=O)CC(=O)O: 0.0

C11H20 (±0.2 kcal/mol):

C=C[C@H]1CC[C@@H](C(C)(C)C)C1: 0.0
C=C[C@H]1CC[C@H](C(C)(C)C)C1: 0.0

C6H5FN2O (±0.5 kcal/mol):

N#CCc1cc(CF)on1: 58.5
N#Cc1oc(F)cc1CN: 45.3
Fc1nccc([C@H]2CO2)n1: 41.8
O=Cc1ccnc(CF)n1: 29.5
CC(=O)c1ccnc(F)n1: 13.7
NC(=O)c1cccnc1F: 0.0

C14H20N2O (±0.3 kcal/mol):

CC(C)(C)[C@]1(/C=C\c2ccnnc2)CCCO1: 3.7
CC(C)(C)[C@]1(/C=C/c2ccnnc2)CCCO1: 0.0

C11H11N3 (±0.6 kcal/mol):

NCc1cnc(-c2ccccc2)cn1: 8.3
NCc1ncc(-c2ccccc2)cn1: 4.7
NCc1cnc(-c2ccccc2)nc1: 4.4
Nc1cnc(Cc2ccccc2)nc1: 2.6
Nc1cnc(Cc2ccccc2)cn1: 1.2
CC(C)c1ccc2nc(C#N)[nH]c2c1: 0.0